**Calculated effects of one substituent (isolated molecules, 298.15 K, ±0.5 kcal/mol)**

Bond dissociation enthalpy

substituent	molecule	product	bond dissociation enthalpy (kcal/mol)
chloro	Cc1cccc(CCCl)c1	[CH2]c1cccc(C)c1 + [CH2]Cl	76.8
methoxycarbonyl	COC(=O)CCc1cccc(C)c1	[CH2]C(=O)OC + [CH2]c1cccc(C)c1	74.4
H	CCc1cccc(C)c1	[CH3] + [CH2]c1cccc(C)c1	77.4
methoxy	COCCc1cccc(C)c1	[CH2]OC + [CH2]c1cccc(C)c1	74.7
carboxy	Cc1cccc(CCC(=O)O)c1	[CH2]c1cccc(C)c1 + [CH2]C(=O)O	74.2
amino	Cc1cccc(CCN)c1	[CH2]c1cccc(C)c1 + [CH2]N	71.0
tert-butyl	Cc1cccc(CCC(C)(C)C)c1	[CH2]c1cccc(C)c1 + [CH2]C(C)(C)C	77.1
acetoxy	CC(=O)OCCc1cccc(C)c1	[CH2]OC(C)=O + [CH2]c1cccc(C)c1	77.8
methylthio	CSCCc1cccc(C)c1	[CH2]SC + [CH2]c1cccc(C)c1	70.1
acetyl	CC(=O)CCc1cccc(C)c1	[CH2]C(C)=O + [CH2]c1cccc(C)c1	72.4
hydroxy	Cc1cccc(CCO)c1	[CH2]c1cccc(C)c1 + [CH2]O	75.7
cyano	Cc1cccc(CCC#N)c1	[CH2]c1cccc(C)c1 + [CH2]C#N	71.3

substituent	molecule	product	bond dissociation enthalpy (kcal/mol)
vinyl	C=Cc1ccc(C(=O)O)o1	C=Cc1[c]cc(C(=O)O)o1 + [H]	120.3
H	O=C(O)c1ccco1	O=C(O)c1c[c]co1 + [H]	120.3
nitro	O=C(O)c1ccc([N+](=O)[O-])o1	O=C(O)c1c[c]c([N+](=O)[O-])o1 + [H]	122.5
bromo	O=C(O)c1ccc(Br)o1	O=C(O)c1c[c]c(Br)o1 + [H]	121.5
phenyl	O=C(O)c1ccc(-c2ccccc2)o1	O=C(O)c1c[c]c(-c2ccccc2)o1 + [H]	119.9
tert-butyl	CC(C)(C)c1ccc(C(=O)O)o1	CC(C)(C)c1[c]cc(C(=O)O)o1 + [H]	119.9
methoxycarbonyl	COC(=O)c1ccc(C(=O)O)o1	COC(=O)c1[c]cc(C(=O)O)o1 + [H]	121.4
hydroxymethyl	O=C(O)c1ccc(CO)o1	O=C(O)c1c[c]c(CO)o1 + [H]	120.4
methoxy	COc1ccc(C(=O)O)o1	COc1[c]cc(C(=O)O)o1 + [H]	121.0
acetamido	CC(=O)Nc1ccc(C(=O)O)o1	CC(=O)Nc1[c]cc(C(=O)O)o1 + [H]	121.9
carbamoyl	NC(=O)c1ccc(C(=O)O)o1	NC(=O)c1[c]cc(C(=O)O)o1 + [H]	121.7
methylsulfonyl	CS(=O)(=O)c1ccc(C(=O)O)o1	CS(=O)(=O)c1[c]cc(C(=O)O)o1 + [H]	122.2

Deprotonation enthalpy

substituent	molecule	product	deprotonation enthalpy (kcal/mol)
carboxy	O=C(O)CS(=O)(=O)NCC1CC1	O=C(O)[CH-]S(=O)(=O)NCC1CC1	336.6
methyl	CCS(=O)(=O)NCC1CC1	C[CH-]S(=O)(=O)NCC1CC1	370.6
benzyl	O=S(=O)(CCc1ccccc1)NCC1CC1	O=S(=O)([CH-]Cc1ccccc1)NCC1CC1	366.0
chloro	O=S(=O)(CCl)NCC1CC1	O=S(=O)([CH-]Cl)NCC1CC1	357.6
phenyl	O=S(=O)(Cc1ccccc1)NCC1CC1	O=S(=O)([CH-]c1ccccc1)NCC1CC1	354.3
carbamoyl	NC(=O)CS(=O)(=O)NCC1CC1	NC(=O)[CH-]S(=O)(=O)NCC1CC1	343.1
hydroxy	O=S(=O)(CO)NCC1CC1	O=S(=O)([CH-]O)NCC1CC1	370.5
isopropyl	CC(C)CS(=O)(=O)NCC1CC1	CC(C)[CH-]S(=O)(=O)NCC1CC1	368.4
ethynyl	C#CCS(=O)(=O)NCC1CC1	C#C[CH-]S(=O)(=O)NCC1CC1	348.8
aminomethyl	NCCS(=O)(=O)NCC1CC1	NC[CH-]S(=O)(=O)NCC1CC1	365.7
methylsulfonyl	CS(=O)(=O)CS(=O)(=O)NCC1CC1	CS(=O)(=O)[CH-]S(=O)(=O)NCC1CC1	336.3
amino	NCS(=O)(=O)NCC1CC1	N[CH-]S(=O)(=O)NCC1CC1	370.6